Electron affinities of radicals (calculated, gas phase, 298.15 K, machine-learned potential, ±0.03 eV)

{"radical": "CC([CH]C=O)CSc1cccc(P(C)C)c1", "anion": "CC([CH-]C=O)CSc1cccc(P(C)C)c1", "electron_affinity_ev": 2.320}